Reaction enthalpies from bond strengths (calculated, gas phase, 298.15 K, bond dissociation enthalpies in kcal/mol, ±0.6 kcal/mol)

CSCSCC(C)(C)C + Cl (hydrogen chloride) → CC(C)(C)CSCCl + CS (methanethiol)
Broken: C-S in CSCSCC(C)(C)C 66.7, Cl-H in Cl (hydrogen chloride) 103.0
Formed: C-Cl in CC(C)(C)CSCCl 76.0, S-H in CS (methanethiol) 86.1
ΔH = 169.7 - 162.1 = 7.6 kcal/mol

O=[N+]([O-])c1ccc(COB(O)O)cc1 + ClCl (chlorine) → O=[N+]([O-])c1ccc(Cl)cc1 + OB(O)OCCl
Broken: C-C in O=[N+]([O-])c1ccc(COB(O)O)cc1 101.0, Cl-Cl in ClCl (chlorine) 57.8
Formed: C-Cl in O=[N+]([O-])c1ccc(Cl)cc1 96.7, C-Cl in OB(O)OCCl 82.9
ΔH = 158.8 - 179.6 = -20.8 kcal/mol

CC(=O)Nc1cc(O)nc(C(C)C)n1 + Cl (hydrogen chloride) → CC(=O)Nc1nc(C(C)C)nc(O)c1Cl + [H][H] (hydrogen)
Broken: C-H in CC(=O)Nc1cc(O)nc(C(C)C)n1 117.1, Cl-H in Cl (hydrogen chloride) 103.0
Formed: C-Cl in CC(=O)Nc1nc(C(C)C)nc(O)c1Cl 95.3, H-H in [H][H] (hydrogen) 104.1
ΔH = 220.1 - 199.4 = 20.7 kcal/mol

CC(C)(C#N)CC(N)=O + Cl (hydrogen chloride) → NC(=O)CCl + CC(C)C#N
Broken: C-C in CC(C)(C#N)CC(N)=O 76.2, Cl-H in Cl (hydrogen chloride) 103.0
Formed: C-Cl in NC(=O)CCl 80.2, C-H in CC(C)C#N 89.7
ΔH = 179.2 - 169.9 = 9.3 kcal/mol